## Isomers, computed (isolated molecules, 298.15 K)

### C9H9F3O (±0.6 kcal/mol)

isomer	relative enthalpy (kcal/mol)
OCCc1ccc(C(F)(F)F)cc1	0.0
C=C/C=C(\C(=C)C)C(=O)C(F)(F)F	41.4

### C11H12F3NO (±0.3 kcal/mol)

isomer	relative enthalpy (kcal/mol)
CO/C(C)=N/Cc1ccc(C(F)(F)F)cc1	0.0
CO/C(C)=N\Cc1ccc(C(F)(F)F)cc1	3.7

### C6H5NO2 (±0.19 kcal/mol)

isomer	relative enthalpy (kcal/mol)
C#C/C=C/C=N/C(=O)O	0.0
C#C/C=C\C=N\C(=O)O	0.4
C#C/C=C/C=N\C(=O)O	1.6
C#C/C=C\C=N/C(=O)O	1.9

### C12H11N5O (±0.3 kcal/mol)

isomer	relative enthalpy (kcal/mol)
Cn1c(/C=N/c2ncco2)nc2c(N)cccc21	0.0
Cn1c(/C=N\c2ncco2)nc2c(N)cccc21	7.5

### C14H18N2O (±0.3 kcal/mol)

isomer	relative enthalpy (kcal/mol)
O=C(Cc1ccncn1)[C@]12CCCC[C@H]1CC2	0.0
O=C(Cc1ccncn1)[C@]12CCCC[C@@H]1CC2	9.0

### C6H11BrO2 (±0.19 kcal/mol)

isomer	relative enthalpy (kcal/mol)
CO[C@H]1CCC[C@H](Br)O1	0.0
CO[C@H]1CCC[C@@H](Br)O1	3.4

### C11H19F2NO3 (±0.3 kcal/mol)

isomer	relative enthalpy (kcal/mol)
O[C@H]1CCCC[C@H]1O[C@@]1(C(F)F)CCOCN1	0.0
O[C@H]1CCCC[C@@H]1O[C@@]1(C(F)F)CCOCN1	2.4
O[C@H]1CCCC[C@@H]1O[C@]1(C(F)F)CCOCN1	4.7

### C10H16N4O3 (±0.3 kcal/mol)

isomer	relative enthalpy (kcal/mol)
CC(C)[C@]1(C)[C@@H](NO)[C@@H]1C(=O)Oc1ncn[nH]1	0.0
CC(C)[C@]1(C)[C@H](NO)[C@H]1C(=O)Oc1ncn[nH]1	0.4
CC(C)[C@]1(C)[C@@H](C(=O)Oc2ncn[nH]2)[C@H]1NO	1.0
CC(C)[C@@]1(C)[C@@H](C(=O)Oc2ncn[nH]2)[C@H]1NO	1.5